Calculated bond strengths (gas phase, 298.15 K, some bonds left out, ±0.5 kcal/mol)

**C[Si](C)(C)n1cnnc1**

{"bond": "C-Si", "radicals_formed": "[CH3] + C[Si](C)n1cnnc1", "bond_dissociation_enthalpy_kcal_per_mol": 95.9}
{"bond": "C-H", "radicals_formed": "[CH2][Si](C)(C)n1cnnc1 + [H]", "bond_dissociation_enthalpy_kcal_per_mol": 101.7}
{"bond": "N-Si", "radicals_formed": "C[Si](C)C + C1=NN=C[N]1", "bond_dissociation_enthalpy_kcal_per_mol": 110.7}
{"bond": "C-H", "radicals_formed": "C[Si](C)(C)n1[c]nnc1 + [H]", "bond_dissociation_enthalpy_kcal_per_mol": 117.6}

**C[Si](C)(C)n1nc2ccc(C#Cc3cnnc([N+](=O)[O-])n3)cc2n1**

{"bond": "C-Si", "radicals_formed": "[CH3] + C[Si](C)n1nc2ccc(C#Cc3cnnc([N+](=O)[O-])n3)cc2n1", "bond_dissociation_enthalpy_kcal_per_mol": 94.6}
{"bond": "C-H", "radicals_formed": "[CH2][Si](C)(C)n1nc2ccc(C#Cc3cnnc([N+](=O)[O-])n3)cc2n1 + [H]", "bond_dissociation_enthalpy_kcal_per_mol": 102.2}
{"bond": "C-H", "radicals_formed": "C[Si](C)(C)n1nc2ccc(C#Cc3[c]nnc([N+](=O)[O-])n3)cc2n1 + [H]", "bond_dissociation_enthalpy_kcal_per_mol": 111.0}
{"bond": "N-Si", "radicals_formed": "C[Si](C)C + O=[N+]([O-])c1nncc(C#Cc2ccc3c(c2)=N[N]N=3)n1", "bond_dissociation_enthalpy_kcal_per_mol": 113.4}
{"bond": "C-H", "radicals_formed": "C[Si](C)(C)n1nc2c[c]c(C#Cc3cnnc([N+](=O)[O-])n3)cc2n1 + [H]", "bond_dissociation_enthalpy_kcal_per_mol": 114.3}
{"bond": "C-H", "radicals_formed": "C[Si](C)(C)n1nc2[c]cc(C#Cc3cnnc([N+](=O)[O-])n3)cc2n1 + [H]", "bond_dissociation_enthalpy_kcal_per_mol": 114.7}
{"bond": "C-H", "radicals_formed": "C[Si](C)(C)n1nc2[c]c(C#Cc3cnnc([N+](=O)[O-])n3)ccc2n1 + [H]", "bond_dissociation_enthalpy_kcal_per_mol": 115.4}
{"bond": "C-C", "radicals_formed": "[C]#Cc1ccc2nn([Si](C)(C)C)nc2c1 + O=[N+]([O-])c1n[c]cnn1", "bond_dissociation_enthalpy_kcal_per_mol": 132.2}
{"bond": "C-C", "radicals_formed": "C[Si](C)(C)n1nc2c[c]ccc2n1 + [C]#Cc1cnnc([N+](=O)[O-])n1", "bond_dissociation_enthalpy_kcal_per_mol": 144.3}

**C[Si](C)(C)n1ncnn1**

{"bond": "C-Si", "radicals_formed": "[CH3] + C[Si](C)n1ncnn1", "bond_dissociation_enthalpy_kcal_per_mol": 96.8}
{"bond": "C-H", "radicals_formed": "[CH2][Si](C)(C)n1ncnn1 + [H]", "bond_dissociation_enthalpy_kcal_per_mol": 102.1}
{"bond": "C-H", "radicals_formed": "C[Si](C)(C)n1n[c]nn1 + [H]", "bond_dissociation_enthalpy_kcal_per_mol": 120.9}
{"bond": "N-Si", "radicals_formed": "C[Si](C)C + C1=N[N]N=N1", "bond_dissociation_enthalpy_kcal_per_mol": 122.5}